Calculated electron affinities of radicals (gas phase, 298.15 K, ±0.6 kcal/mol):

radical	anion	electron affinity (kcal/mol)
C#CCCC(C[NH])C(=C)C	C#CCCC(C[NH-])C(=C)C	24.9
COC(=O)[CH]C=Cc1cccc(C(C)=O)c1	COC(=O)[CH-]C=Cc1cccc(C(C)=O)c1	49.6
[CH2]C(=O)c1cccc(C=CCC(=O)OC)c1	[CH2-]C(=O)c1cccc(C=CCC(=O)OC)c1	51.1
[CH2]C(=O)Oc1cccnc1C1CC1	[CH2-]C(=O)Oc1cccnc1C1CC1	54.1
[C]#CCCC(CN)C(=C)C	[C-]#CCCC(CN)C(=C)C	69.6
CP(C)C(=O)[CH]C(=O)c1ccc([N+](=O)[O-])cc1	CP(C)C(=O)[CH-]C(=O)c1ccc([N+](=O)[O-])cc1	80.0